Calculated bond dissociation enthalpies of Oc1cncc(F)c1 (isolated molecules, 298.15 K, ±1.9 kJ/mol)

bond,radicals formed,bond dissociation enthalpy (kJ/mol)
C-F,Oc1c[c]cnc1 + fluorine atom ([F]),524
C-H,Oc1[c]c(F)cnc1 + hydrogen atom ([H]),486
C-O,hydroxyl radical ([OH]) + Fc1c[c]cnc1,465
C-H,Oc1cn[c]c(F)c1 + hydrogen atom ([H]),457
C-H,Oc1[c]ncc(F)c1 + hydrogen atom ([H]),449
O-H,[O]c1cncc(F)c1 + hydrogen atom ([H]),371